Conformers, computed (isolated molecules, atoms numbered as in the SMILES, hydrogens last, from a machine-learned potential, ±0.4 kJ/mol):

NC[C@@H]1CC[C@@H]1[C@H]1CO1

| conformer | shape | ΔE (kJ/mol) |
| --- | --- | --- |
| 1 | H10-N1-C2-C3 172°; N1-C2-C3-C4 176°; C5-C6-C7-C8 110°; hydrogen bond N1-H···O9 2.27 Å | 0.0 |
| 2 | H10-N1-C2-C3 -52°; N1-C2-C3-C4 176°; C5-C6-C7-C8 106° | 4.2 |
| 3 | H10-N1-C2-C3 64°; N1-C2-C3-C4 172°; C5-C6-C7-C8 -17° | 7.0 |
| 4 | H10-N1-C2-C3 56°; N1-C2-C3-C4 -74°; C5-C6-C7-C8 109° | 7.9 |
| 5 | H10-N1-C2-C3 -70°; N1-C2-C3-C4 45°; C5-C6-C7-C8 105° | 8.2 |

NC[C@@H]1CC[C@H]1[C@H]1CO1

| conformer | shape | ΔE (kJ/mol) |
| --- | --- | --- |
| 1 | H10-N1-C2-C3 -178°; N1-C2-C3-C4 -179°; C5-C6-C7-C8 102°; hydrogen bond N1-H···O9 2.22 Å | 0.0 |
| 2 | H10-N1-C2-C3 -177°; N1-C2-C3-C4 169°; C5-C6-C7-C8 -28° | 0.3 |
| 3 | H10-N1-C2-C3 57°; N1-C2-C3-C4 -67°; C5-C6-C7-C8 -29° | 3.4 |
| 4 | H10-N1-C2-C3 169°; N1-C2-C3-C4 52°; C5-C6-C7-C8 -28° | 3.7 |
| 5 | H10-N1-C2-C3 70°; N1-C2-C3-C4 177°; C5-C6-C7-C8 96°; hydrogen bond N1-H···O9 2.29 Å | 4.1 |

CN(C)N1CC[C@@H](Br)C1

| conformer | shape | ΔE (kJ/mol) |
| --- | --- | --- |
| 1 | C1-N2-N4-C5 153° | 0.0 |
| 2 | C1-N2-N4-C5 -153° | 3.5 |
| 3 | C1-N2-N4-C5 -85° | 3.5 |
| 4 | C1-N2-N4-C5 80° | 6.1 |
| 5 | C1-N2-N4-C5 -169° | 11.5 |

NC(=O)CNC(=O)NCC=O

| conformer | shape | ΔE (kJ/mol) |
| --- | --- | --- |
| 1 | H12-N1-C2-O3 -7°; N1-C2-C4-N5 -72°; C2-C4-N5-C6 80°; C4-N5-C6-O7 5°; N5-C6-N8-C9 -172°; hydrogen bond N1-H···O7 2.04 Å | 0.0 |
| 2 | H12-N1-C2-O3 -6°; N1-C2-C4-N5 173°; C2-C4-N5-C6 155°; C4-N5-C6-O7 12°; N5-C6-N8-C9 -169° | 4.5 |

C#Cn1c(NN)nnc1OC[C@@H]1NCSCC[C@@H]1C

| conformer | shape | ΔE (kJ/mol) |
| --- | --- | --- |
| 1 | N3-C4-N5-N6 -169°; C4-N5-N6-H22 26°; N8-C9-O10-C11 1°; C9-O10-C11-C12 178°; O10-C11-C12-N13 -59° | 0.0 |
| 2 | N3-C4-N5-N6 169°; C4-N5-N6-H22 -27°; N8-C9-O10-C11 -1°; C9-O10-C11-C12 -174°; O10-C11-C12-N13 -167° | 3.5 |
| 3 | N3-C4-N5-N6 -169°; C4-N5-N6-H22 -88°; N8-C9-O10-C11 -1°; C9-O10-C11-C12 -179°; O10-C11-C12-N13 70° | 8.7 |
| 4 | N3-C4-N5-N6 -169°; C4-N5-N6-H22 26°; N8-C9-O10-C11 2°; C9-O10-C11-C12 -178°; O10-C11-C12-N13 70° | 13.6 |
| 5 | N3-C4-N5-N6 66°; C4-N5-N6-H22 32°; N8-C9-O10-C11 24°; C9-O10-C11-C12 93°; O10-C11-C12-N13 -57° | 15.2 |

C#C/C=C\N[C@@H](C=C)c1ccc(OC)cc1

| conformer | shape | ΔE (kJ/mol) |
| --- | --- | --- |
| 1 | C3-C4-N5-C6 150°; C4-N5-C6-C7 170°; N5-C6-C7-C8 123°; N5-C6-C9-C10 -25°; C11-C12-O13-C14 0° | 0.0 |
| 2 | C3-C4-N5-C6 151°; C4-N5-C6-C7 173°; N5-C6-C7-C8 126°; N5-C6-C9-C10 -33°; C11-C12-O13-C14 180° | 1.0 |
| 3 | C3-C4-N5-C6 -152°; C4-N5-C6-C7 -180°; N5-C6-C7-C8 -118°; N5-C6-C9-C10 139°; C11-C12-O13-C14 1° | 1.1 |
| 4 | C3-C4-N5-C6 154°; C4-N5-C6-C7 60°; N5-C6-C7-C8 -122°; N5-C6-C9-C10 -41°; C11-C12-O13-C14 0° | 1.4 |
| 5 | C3-C4-N5-C6 154°; C4-N5-C6-C7 61°; N5-C6-C7-C8 -121°; N5-C6-C9-C10 -47°; C11-C12-O13-C14 -180° | 1.4 |